Proton affinities, computed (isolated molecules, 298.15 K, from a machine-learned potential, ±0.018 eV)

O=C(O)CB[SiH3]

ion formed	atom	proton affinity (eV)
OC(=[OH+])CB[SiH3]	O	8.332

O=CBCO

ion formed	atom	proton affinity (eV)
OCBC=[OH+]	O	8.587